Bonds broken and formed, calculated (gas phase, 298.15 K, bond dissociation enthalpies in kcal/mol, from a machine-learned potential, ±0.5 kcal/mol):

C#CC(O)C(=O)OCS + O (water) → O=C(OCS)C(O)O + C#C (acetylene)
Broken: C-C in C#CC(O)C(=O)OCS 104.9, O-H in O (water) 118.6
Formed: C-O in O=C(OCS)C(O)O 84.3, C-H in C#C (acetylene) 133.2
ΔH = 223.5 - 217.5 = 6.0 kcal/mol

CCc1ncc(C)cn1 + OO (hydrogen peroxide) → CCc1ncc(O)cn1 + CO (methanol)
Broken: C-C in CCc1ncc(C)cn1 105.3, O-O in OO (hydrogen peroxide) 50.1
Formed: C-O in CCc1ncc(O)cn1 111.0, C-O in CO (methanol) 91.8
ΔH = 155.4 - 202.8 = -47.4 kcal/mol